## Bonds broken and formed, computed (gas phase, 298.15 K, bond dissociation enthalpies in kcal/mol, ±0.5 kcal/mol)

C[Si](C)(C)CC(=S)C1CC1 + hydrogen chloride (Cl) → C[Si](C)(C)CC(=S)Cl + cyclopropane (C1CC1)
Broken: C-C in C[Si](C)(C)CC(=S)C1CC1 95.8, Cl-H in hydrogen chloride (Cl) 103.0
Formed: C-Cl in C[Si](C)(C)CC(=S)Cl 78.5, C-H in cyclopropane (C1CC1) 108.7
ΔH = 198.8 - 187.2 = 11.6 kcal/mol

Cc1ccc(CC(F)=S)cc1 + chloromethane (CCl) → Cc1ccc(C)cc1 + FC(=S)CCl
Broken: C-C in Cc1ccc(CC(F)=S)cc1 88.2, C-Cl in chloromethane (CCl) 83.6
Formed: C-C in Cc1ccc(C)cc1 103.2, C-Cl in FC(=S)CCl 65.3
ΔH = 171.8 - 168.5 = 3.3 kcal/mol